**Geometry of CO[C@@H](CCC(C)=O)OC(C)=O, C8H14O4, computed (gas phase, Å, at the energy minimum)**

26
C8H14O4
O 0.656 2.706 0.246
O -2.137 -0.069 0.427
H -0.860 -0.087 2.686
H 2.496 -2.433 -1.077
O 2.322 -0.522 0.568
O -0.227 0.766 -0.483
C 1.528 -2.444 -0.587
C 1.486 1.715 -1.782
C 0.249 -1.395 1.374
H -1.282 1.702 1.015
H 0.737 -2.269 -1.319
H 1.937 2.679 -1.988
H -2.601 0.768 -1.415
C 1.455 -1.362 0.455
H -0.562 -1.952 0.907
C 0.615 1.822 -0.569
H 1.340 -3.419 -0.137
H -3.915 -0.034 -0.528
C -0.221 -0.013 1.807
H 2.266 0.987 -1.563
H -3.337 1.564 -0.004
H 0.562 -1.968 2.251
H 0.637 0.608 2.060
C -3.042 0.603 -0.433
C -1.016 0.684 0.726
H 0.915 1.362 -2.637

Rotational constants (GHz): 1.026, 0.833, 0.606